## Isomers (calculated, gas phase, 298.15 K, machine-learned potential, ±0.3 kcal/mol)

### C16H19F

isomer	ΔH relative to the lowest isomer listed (kcal/mol)
CC(C)(C)[C@@H]1C=C[C@H](c2ccc(F)cc2)C=C1	0.1
CC(C)(C)[C@@H]1C=C[C@@H](c2ccc(F)cc2)C=C1	0.0

### C8H11Br

isomer	ΔH relative to the lowest isomer listed (kcal/mol)
CC/C=C/C=C\C=C\Br	1.9
CC/C=C/C=C\C=C/Br	1.6
CC/C=C/C=C/C=C/Br	0.6
CC/C=C/C=C/C=C\Br	0.0

### C9H9FO2

isomer	ΔH relative to the lowest isomer listed (kcal/mol)
O=C[C@H](/C=C/c1ccco1)CF	0.2
O=C[C@H](/C=C\c1ccco1)CF	0.0

### C11H14NO3P

isomer	ΔH relative to the lowest isomer listed (kcal/mol)
COC(=O)c1cccc([P@](C)C/C=N/O)c1	0.6
COC(=O)c1cccc([P@](C)C/C=N\O)c1	0.0

### C13H15NO

isomer	ΔH relative to the lowest isomer listed (kcal/mol)
C=C(C)/C=C\OCC(=C)c1ccncc1	1.4
C=C(C)/C=C/OCC(=C)c1ccncc1	0.0

### C13H28N2OSSi

isomer	ΔH relative to the lowest isomer listed (kcal/mol)
CC(C)[C@]12C[C@H](O)N[C@@H]1S[C@H]([Si](C)(C)C(C)C)N2	21.4
CC(C)[C@]12C[C@H](O)N[C@@H]1S[C@@H]([Si](C)(C)C(C)C)N2	19.1
CC(C)[C@]12C[C@@H](O)N[C@H]1S[C@H]([Si](C)(C)C(C)C)N2	0.6
CC(C)[C@]12C[C@H](O)N[C@H]1S[C@H]([Si](C)(C)C(C)C)N2	0.0